Isomers, computed (isolated molecules, 298.15 K):

C11H14O2 (±1 kJ/mol):

{"isomer": "C=C[C@H](O)[C@H](O)Cc1ccccc1", "enthalpy_above_the_lowest_of_these_kj_per_mol": 0.0}
{"isomer": "C=C[C@H](O)[C@@H](O)Cc1ccccc1", "enthalpy_above_the_lowest_of_these_kj_per_mol": 0.7}

C12H12O (±2 kJ/mol):

{"isomer": "COc1cccc2ccc(C)cc12", "enthalpy_above_the_lowest_of_these_kj_per_mol": 0.0}
{"isomer": "CC#C[C@H]1C[C@@H]1Oc1ccccc1", "enthalpy_above_the_lowest_of_these_kj_per_mol": 271.7}
{"isomer": "C#Cc1cccc(OCC2CC2)c1", "enthalpy_above_the_lowest_of_these_kj_per_mol": 281.7}

C6H10O (±1.4 kJ/mol):

{"isomer": "C=C(C)/C(C)=C/O", "enthalpy_above_the_lowest_of_these_kj_per_mol": 0.0}
{"isomer": "C=CC/C=C(/C)O", "enthalpy_above_the_lowest_of_these_kj_per_mol": 10.0}
{"isomer": "C=CCCC(=C)O", "enthalpy_above_the_lowest_of_these_kj_per_mol": 19.1}
{"isomer": "C=C/C=C(\\C)CO", "enthalpy_above_the_lowest_of_these_kj_per_mol": 22.8}
{"isomer": "C=CC/C(C)=C\\O", "enthalpy_above_the_lowest_of_these_kj_per_mol": 24.3}
{"isomer": "C/C(O)=C/C1CC1", "enthalpy_above_the_lowest_of_these_kj_per_mol": 32.0}
{"isomer": "C=C(O)CC1CC1", "enthalpy_above_the_lowest_of_these_kj_per_mol": 43.9}
{"isomer": "CC(C)=C[C@H]1CO1", "enthalpy_above_the_lowest_of_these_kj_per_mol": 79.2}